**Calculated isomers (gas phase, 298.15 K, ±2 kJ/mol)**

**C8H11OPS**

isomer,ΔH relative to the lowest isomer listed (kJ/mol)
CP(C)(=O)c1cccc(S)c1,0
COc1ccc(C[P@@H]S)cc1,160
CC(=O)CC[P@@H]c1cccs1,178
CP(C)C(=O)Cc1cccs1,179
CS[P@@H]COc1ccccc1,187
C[S@@](=O)[P@H]Cc1ccccc1,213
CP(C)c1ccc([C@@H]2CO2)s1,272
CP(C)[C@@H]1O[C@H]1c1cccs1,279

**C11H13NO2S**

isomer,ΔH relative to the lowest isomer listed (kJ/mol)
CSCC(=O)Nc1cccc(C(C)=O)c1,0
CSc1cccc(NC(=O)CC(C)=O)c1,5
CSCNC(=O)c1cccc(C(C)=O)c1,8
CSc1cccc(C(=O)NCC(C)=O)c1,8
CSCC(=O)c1cccc(NC(C)=O)c1,9
C#Cc1cccc(S(=O)(=O)NCCC)c1,241